Distorted molecules, calculated positions (Å), displacements from the relaxed shape (Å), forces (eV/Å, ±0.009) and work on the way back, half of force times distance (eV). Atoms in the order of the SMILES, hydrogens last

## C=C(/C=C/Oc1ccccc1)N(C)C

C1: at (3.629, 0.823, 0.020); moved by (-0.015, -0.007, -0.031); force (-0.570, 1.186, 1.453); work (0.022)
C2: at (2.366, 0.637, 0.468); moved by (-0.007, -0.009, 0.014); force (-0.363, -0.934, -1.171); work (0.003)
C3: at (1.592, -0.553, -0.057); moved by (-0.033, -0.034, -0.029); force (0.931, 2.491, 1.374); work (0.078)
C4: at (0.276, -0.582, -0.057); moved by (-0.017, 0.002, -0.006); force (-0.294, -0.705, -0.386); work (-0.003)
O5: at (-0.359, -1.716, -0.470); moved by (-0.021, 0.009, -0.008); force (0.719, -0.772, 0.571); work (0.013)
C6: at (-1.592, -1.621, -0.983); moved by (0.002, -0.028, 0.015); force (-0.596, 2.822, -1.518); work (0.051)
C7: at (-2.435, -2.701, -0.923); moved by (-0.017, 0.010, -0.008); force (1.212, -1.412, 1.140); work (0.022)
C8: at (-3.675, -2.664, -1.454); moved by (0.017, -0.003, 0.003); force (-1.702, -0.115, -0.737); work (0.015)
C9: at (-4.125, -1.508, -2.083); moved by (0.025, -0.007, -0.003); force (-1.113, -0.102, -0.431); work (0.013)
C10: at (-3.319, -0.401, -2.191); moved by (-0.005, -0.004, -0.027); force (1.823, 0.875, 0.604); work (0.014)
C11: at (-1.997, -0.418, -1.653); moved by (0.031, 0.016, -0.022); force (-2.164, -2.976, 0.492); work (0.063)
N12: at (1.632, 1.560, 1.244); moved by (-0.031, -0.001, -0.015); force (0.532, -0.141, 0.422); work (0.011)
C13: at (1.257, 1.034, 2.566); moved by (0.020, 0.012, 0.018); force (0.058, -1.471, -0.744); work (0.015)
C14: at (2.279, 2.833, 1.423); moved by (-0.028, -0.013, -0.020); force (0.603, 1.039, 1.966); work (0.035)
H15: at (4.109, 0.126, -0.606); moved by (0.017, 0.001, 0.026); force (0.300, -0.705, -0.677); work (0.007)
H16: at (4.212, 1.678, 0.369); moved by (-0.025, 0.002, 0.011); force (-0.159, -0.347, -0.262); work (0.000)
H17: at (2.191, -1.327, -0.410); moved by (-0.004, 0.024, 0.008); force (0.594, -1.322, -0.631); work (0.020)
H18: at (-0.344, 0.216, 0.274); moved by (0.003, -0.005, -0.013); force (-0.356, 0.485, 0.239); work (0.003)
H19: at (-2.094, -3.599, -0.414); moved by (-0.047, -0.001, 0.008); force (0.062, 0.190, -0.088); work (0.002)
H20: at (-4.336, -3.535, -1.398); moved by (-0.002, -0.006, -0.008); force (0.346, 0.383, 0.028); work (0.002)
H21: at (-5.133, -1.472, -2.498); moved by (0.012, -0.006, -0.001); force (0.316, -0.051, 0.143); work (-0.002)
H22: at (-3.652, 0.530, -2.642); moved by (0.003, 0.027, 0.015); force (-0.108, -0.337, -0.063); work (0.005)
H23: at (-1.349, 0.390, -1.719); moved by (0.022, -0.028, 0.007); force (0.945, 1.312, -0.201); work (0.009)
H24: at (0.508, 1.671, 2.978); moved by (-0.008, -0.030, -0.021); force (-0.347, 0.581, 0.520); work (0.013)
H25: at (2.125, 0.907, 3.249); moved by (0.037, -0.003, 0.017); force (-0.394, 0.234, -0.348); work (0.011)
H26: at (0.781, 0.043, 2.414); moved by (0.009, -0.007, -0.006); force (0.397, 0.539, 0.238); work (0.001)
H27: at (2.587, 3.281, 0.489); moved by (0.042, 0.000, 0.013); force (-0.315, 0.091, -0.269); work (0.008)
H28: at (3.247, 2.781, 2.059); moved by (0.018, 0.005, 0.023); force (-1.300, -0.118, -0.711); work (0.020)
H29: at (1.566, 3.505, 2.007); moved by (-0.051, -0.001, 0.040); force (0.944, -0.718, -0.954); work (0.043)

Sum of the work: 0.493 eV. Energy above the relaxed shape: 0.502 eV

## CN(C)[C@H]1C=CCC[C@H]1c1ccc(F)cc1

C1: at (1.011, -1.891, -0.886); moved by (0.029, 0.037, 0.031); force (-0.992, 0.148, -1.338); work (0.032)
N2: at (1.128, -0.990, 0.251); moved by (-0.044, 0.043, 0.037); force (1.985, -1.254, -0.401); work (0.078)
C3: at (2.240, -1.508, 0.998); moved by (-0.075, -0.026, 0.006); force (3.801, 5.806, -0.305); work (0.219)
C4: at (-0.045, -0.787, 1.014); moved by (0.041, 0.049, 0.053); force (-3.745, -1.831, -1.555); work (0.163)
C5: at (0.070, -0.877, 2.485); moved by (-0.016, 0.004, 0.028); force (1.015, -1.346, 0.066); work (0.010)
C6: at (0.058, 0.205, 3.246); moved by (0.044, 0.012, 0.000); force (-0.314, 0.217, 1.789); work (0.006)
C7: at (-0.159, 1.602, 2.726); moved by (0.026, 0.017, -0.004); force (-1.364, -0.029, 2.849); work (0.024)
C8: at (-0.045, 1.703, 1.304); moved by (-0.038, 0.055, 0.085); force (3.016, -1.967, -2.693); work (0.226)
C9: at (-0.709, 0.554, 0.602); moved by (0.055, 0.058, 0.039); force (-2.760, -1.061, 1.110); work (0.085)
C10: at (-0.862, 0.720, -0.844); moved by (0.059, 0.074, 0.084); force (-3.941, -2.285, -4.646); work (0.396)
C11: at (-2.118, 0.228, -1.610); moved by (-0.030, 0.024, -0.060); force (2.045, 0.912, 3.780); work (0.133)
C12: at (-2.268, 0.328, -2.984); moved by (-0.020, 0.057, -0.054); force (-2.220, -1.829, 3.331); work (0.120)
C13: at (-1.232, 0.713, -3.679); moved by (-0.017, -0.083, 0.004); force (3.503, 3.068, -2.861); work (0.163)
F14: at (-1.349, 0.827, -5.014); moved by (0.005, -0.040, 0.006); force (-0.228, -0.270, -0.558); work (-0.003)
C15: at (-0.080, 1.277, -3.138); moved by (-0.034, 0.019, -0.031); force (-1.044, -2.020, 0.638); work (0.011)
C16: at (0.068, 1.079, -1.783); moved by (-0.025, -0.102, -0.057); force (3.710, 3.110, 2.975); work (0.290)
H17: at (0.874, -2.948, -0.623); moved by (0.082, 0.015, -0.030); force (-0.181, 0.005, 0.457); work (0.014)
H18: at (0.138, -1.602, -1.518); moved by (-0.006, -0.002, 0.009); force (0.803, -0.194, 0.380); work (0.001)
H19: at (1.933, -1.893, -1.497); moved by (0.056, 0.030, 0.041); force (-0.454, 0.446, 0.279); work (0.000)
H20: at (2.496, -0.814, 1.905); moved by (-0.012, -0.013, 0.088); force (-0.487, -1.079, -1.682); work (0.064)
H21: at (3.187, -1.443, 0.314); moved by (-0.001, 0.043, -0.027); force (-1.626, -0.212, 1.182); work (0.020)
H22: at (2.213, -2.425, 1.390); moved by (0.018, 0.072, -0.008); force (-0.696, -4.016, 1.210); work (0.156)
H23: at (-0.848, -1.690, 0.691); moved by (-0.074, -0.037, -0.008); force (1.617, 2.085, 0.791); work (0.102)
H24: at (0.302, -1.906, 2.873); moved by (0.043, -0.054, -0.029); force (-0.404, 1.268, -0.098); work (0.042)
H25: at (0.151, 0.080, 4.355); moved by (0.048, 0.016, 0.037); force (-0.070, 0.215, -1.101); work (0.020)
H26: at (0.528, 2.263, 3.247); moved by (0.016, 0.000, 0.018); force (0.052, 0.217, 0.075); work (-0.001)
H27: at (-1.199, 1.942, 3.004); moved by (-0.011, 0.011, 0.001); force (0.854, -0.337, 0.106); work (0.006)
H28: at (1.035, 1.537, 0.979); moved by (-0.018, -0.018, 0.008); force (-0.828, 0.623, 0.491); work (-0.004)
H29: at (-0.356, 2.599, 0.887); moved by (-0.002, -0.006, 0.057); force (-0.609, 1.833, -0.574); work (0.021)
H30: at (-1.786, 0.443, 0.989); moved by (-0.016, -0.023, -0.006); force (1.237, 0.321, -0.276); work (0.013)
H31: at (-2.870, -0.197, -0.926); moved by (0.019, 0.008, 0.020); force (-0.052, 0.290, -0.764); work (0.007)
H32: at (-3.167, -0.004, -3.430); moved by (-0.017, 0.066, -0.013); force (-0.651, -0.239, -0.513); work (-0.001)
H33: at (0.732, 1.635, -3.705); moved by (-0.002, -0.030, 0.028); force (0.485, 0.354, -0.751); work (0.016)
H34: at (1.030, 1.516, -1.268); moved by (0.021, -0.005, 0.001); force (-1.456, -0.949, -1.396); work (0.014)

Sum of the work: 2.441 eV. Energy above the relaxed shape: 2.533 eV

## N#Cc1ccc(/C=C/C(=O)O)cc1

N1: at (2.763, -1.423, 4.521); moved by (0.000, 0.000, 0.000); force (-0.024, 0.016, -0.048); work (0.000)
C2: at (2.226, -1.155, 3.530); moved by (0.000, 0.000, 0.000); force (0.032, -0.022, 0.054); work (0.000)
C3: at (1.558, -0.823, 2.305); moved by (0.000, 0.000, 0.000); force (0.002, -0.001, 0.006); work (0.000)
C4: at (0.373, -0.080, 2.338); moved by (0.000, 0.000, 0.000); force (0.031, -0.020, -0.017); work (0.000)
C5: at (-0.272, 0.239, 1.159); moved by (0.000, 0.000, 0.000); force (-0.179, 0.083, -0.241); work (0.000)
C6: at (0.245, -0.174, -0.075); moved by (0.000, 0.000, 0.000); force (0.171, -0.204, -1.282); work (0.000)
C7: at (-0.359, 0.110, -1.421); moved by (0.038, -0.031, -0.071); force (-3.431, 2.721, 5.068); work (0.287)
C8: at (-1.508, 0.869, -1.524); moved by (0.000, 0.000, 0.000); force (1.656, -1.185, -0.777); work (0.000)
C9: at (-2.026, 1.086, -2.888); moved by (0.000, 0.000, 0.000); force (-0.122, 0.099, 0.077); work (0.000)
O10: at (-1.534, 0.670, -3.907); moved by (0.000, 0.000, 0.000); force (-0.006, -0.001, -0.031); work (0.000)
O11: at (-3.151, 1.830, -2.871); moved by (0.000, 0.000, 0.000); force (-0.029, 0.015, -0.053); work (0.000)
C12: at (1.429, -0.917, -0.091); moved by (0.000, 0.000, 0.000); force (0.057, -0.018, 0.175); work (0.000)
C13: at (2.086, -1.243, 1.085); moved by (0.000, 0.000, 0.000); force (0.035, -0.016, -0.010); work (0.000)
H14: at (-0.029, 0.238, 3.289); moved by (0.000, 0.000, 0.000); force (-0.005, 0.004, -0.016); work (0.000)
H15: at (-1.189, 0.810, 1.200); moved by (0.000, 0.000, 0.000); force (0.006, 0.001, 0.014); work (0.000)
H16: at (0.076, -0.253, -2.242); moved by (0.000, 0.000, 0.000); force (1.621, -1.352, -3.049); work (0.000)
H17: at (-2.063, 1.315, -0.712); moved by (0.000, 0.000, 0.000); force (0.181, -0.114, 0.100); work (0.000)
H18: at (-3.424, 1.926, -3.792); moved by (0.000, 0.000, 0.000); force (-0.016, 0.010, 0.000); work (0.000)
H19: at (1.837, -1.241, -1.039); moved by (0.000, 0.000, 0.000); force (0.006, -0.006, 0.016); work (0.000)
H20: at (3.001, -1.816, 1.065); moved by (0.000, 0.000, 0.000); force (0.009, -0.009, 0.012); work (0.000)

Sum of the work: 0.287 eV. Energy above the relaxed shape: 0.275 eV

## [N-]=[N+]=NC(=O)CCc1ccccc1

N1: at (-3.093, 3.883, -0.237); moved by (-0.018, 0.059, -0.092); force (0.651, -3.166, 0.363); work (0.116)
N2: at (-2.930, 2.742, -0.202); moved by (-0.013, 0.026, 0.034); force (-0.956, 0.693, -0.567); work (-0.006)
N3: at (-2.886, 1.427, -0.238); moved by (-0.064, -0.042, 0.037); force (1.911, 3.122, -1.000); work (0.145)
C4: at (-1.631, 1.101, -1.083); moved by (0.084, 0.052, -0.016); force (-4.854, -6.416, 3.595); work (0.399)
O5: at (-0.851, 1.736, -1.594); moved by (0.115, -0.080, 0.024); force (3.646, 5.067, -2.557); work (0.024)
C6: at (-1.547, -0.448, -1.110); moved by (0.089, 0.003, 0.041); force (-2.208, 2.694, -4.962); work (0.196)
C7: at (-0.250, -0.948, -1.444); moved by (-0.035, -0.005, -0.033); force (2.594, -2.404, 2.099); work (0.074)
C8: at (0.590, -0.687, -0.210); moved by (-0.092, 0.045, 0.011); force (2.770, 0.083, 1.136); work (0.119)
C9: at (1.577, 0.390, -0.089); moved by (0.048, 0.017, 0.054); force (-5.230, -0.053, -6.688); work (0.307)
C10: at (2.337, 0.606, 0.902); moved by (0.011, 0.029, -0.078); force (3.455, -0.196, 6.623); work (0.242)
C11: at (2.239, -0.325, 2.013); moved by (-0.046, -0.005, -0.026); force (1.356, -0.990, 0.156); work (0.031)
C12: at (1.476, -1.513, 1.974); moved by (0.032, -0.086, 0.002); force (-0.159, 4.713, -2.794); work (0.208)
C13: at (0.591, -1.579, 0.852); moved by (-0.059, 0.049, 0.003); force (0.621, -0.624, 0.713); work (0.033)
H14: at (-2.051, -0.815, -0.359); moved by (-0.004, 0.062, -0.122); force (-1.666, -1.959, 4.739); work (0.346)
H15: at (-2.264, -0.790, -1.883); moved by (0.038, -0.043, 0.085); force (0.090, 0.648, -0.382); work (0.028)
H16: at (0.209, -0.457, -2.243); moved by (0.022, -0.036, 0.035); force (0.405, 0.824, -1.444); work (0.036)
H17: at (-0.187, -2.071, -1.647); moved by (0.071, -0.066, 0.006); force (-0.485, 1.520, 0.203); work (0.067)
H18: at (1.573, 1.190, -0.867); moved by (0.018, 0.112, 0.096); force (-0.059, -1.038, 0.201); work (0.049)
H19: at (3.016, 1.482, 0.941); moved by (0.037, 0.044, -0.083); force (-0.547, -0.817, 0.118); work (0.033)
H20: at (2.927, -0.286, 2.870); moved by (0.022, -0.123, -0.041); force (-0.301, 0.574, -0.395); work (0.031)
H21: at (1.454, -2.057, 2.849); moved by (0.045, 0.076, 0.059); force (-0.255, -1.648, 1.250); work (0.031)
H22: at (-0.035, -2.436, 0.854); moved by (-0.036, 0.058, 0.055); force (-0.782, -0.628, -0.408); work (0.015)

Sum of the work: 2.525 eV. Energy above the relaxed shape: 2.482 eV